## Computed enthalpies of isomers (gas phase, 298.15 K, from a machine-learned potential, ±0.013 eV)

### C6H7NS

| isomer | ΔH relative to the lowest isomer listed (eV) |
| --- | --- |
| Nc1ccccc1S | 0.000 |
| C=Cc1ccc(S)[nH]1 | 0.861 |
| Nc1cccc(S)c1 | 0.075 |

### C13H16ClN5OS

| isomer | ΔH relative to the lowest isomer listed (eV) |
| --- | --- |
| N#CN(CN)Cc1nc(Cl)nc2c1[C@@H]1CCCCS[C@H]1O2 | 0.144 |
| N#CN(CN)Cc1nc(Cl)nc2c1[C@@H]1CCCCS[C@@H]1O2 | 0.000 |

### C10H14Si

| isomer | ΔH relative to the lowest isomer listed (eV) |
| --- | --- |
| [SiH3][C@@H]1C[C@H]1Cc1ccccc1 | 0.000 |
| [SiH3][C@@H]1C[C@@H]1Cc1ccccc1 | 0.048 |